Tautomeric equilibria, calculated (gas phase, 298.15 K, ±3 kJ/mol)

tautomer A	tautomer B	ΔH (A to B) (kJ/mol)	ΔG (A to B) (kJ/mol)
COc1ccc2[nH]c(OC)nc2c1	COc1ccc2nc(OC)[nH]c2c1	1	1
COC(=O)C1=Nc2c(S)cccc2C1	COC(=O)c1cc2cccc(S)c2[nH]1	-53	-54
COC(O)=C1C=C2C=CCC(=S)C2=N1	COC(=O)c1cc2cccc(S)c2[nH]1	-192	-194
COC(=O)c1cc2c([nH]1)C(=S)C=CC2	COC(=O)c1cc2cccc(S)c2[nH]1	-54	-56
COC(=O)C1=CC2CC=CC(=S)C2=N1	COC(=O)c1cc2cccc(S)c2[nH]1	-194	-195